Effects of one substituent, calculated (isolated molecules, 298.15 K, ±0.5 kcal/mol)

Deprotonation enthalpy:

substituent: molecule; product; deprotonation enthalpy (kcal/mol)
cyanomethyl: COC(=O)CC(CC#N)OC(C)=O; COC(=O)[CH-]C(CC#N)OC(C)=O; 351.6
carboxy: COC(=O)CC(OC(C)=O)C(=O)O; COC(=O)[CH-]C(OC(C)=O)C(=O)O; 354.5
4-fluorophenyl: COC(=O)CC(OC(C)=O)c1ccc(F)cc1; COC(=O)[CH-]C(OC(C)=O)c1ccc(F)cc1; 355.1
2-oxopropyl: COC(=O)CC(CC(C)=O)OC(C)=O; COC(=O)[CH-]C(CC(C)=O)OC(C)=O; 355.8
isopropenyl: C=C(C)C(CC(=O)OC)OC(C)=O; C=C(C)C([CH-]C(=O)OC)OC(C)=O; 358.1

phenoxy: NCCCOc1ccccc1; [NH-]CCCOc1ccccc1; 386.4
phenyl: NCCCc1ccccc1; [NH-]CCCc1ccccc1; 391.0
ethynyl: C#CCCCN; C#CCCC[NH-]; 391.5
cyclopropyl: NCCCC1CC1; [NH-]CCCC1CC1; 394.2
tert-butyl: CC(C)(C)CCCN; CC(C)(C)CCC[NH-]; 395.6

Hydration of the carbonyl group with O:

substituent: molecule; product; reaction enthalpy (kcal/mol)
phenoxy: CC(=O)C(O)Oc1ccccc1; CC(O)(O)C(O)Oc1ccccc1; -7.8
carboxy: CC(=O)C(O)C(=O)O; CC(O)(O)C(O)C(=O)O; -6.2
acetyl: CC(=O)C(O)C(C)=O; CC(=O)C(O)C(C)(O)O; -5.6
2-hydroxyethyl: CC(=O)C(O)CCO; CC(O)(O)C(O)CCO; -4.8
tert-butyl: CC(=O)C(O)C(C)(C)C; CC(C)(C)C(O)C(C)(O)O; -3.6